Computed enthalpies of isomers (isolated molecules, 298.15 K):

C6H11NO2S (±0.2 kcal/mol):

isomer: ΔH relative to the lowest isomer listed (kcal/mol)
- CSC/N=C\COC(C)=O: 2.8
- CSC/N=C/COC(C)=O: 0.0

C10H14O3 (±0.6 kcal/mol):

- C=C(CO/C=C/C(C)=O)CC(C)=O: 6.2
- CC(=O)O[C@H]1CCC=C[C@@H]1[C@@H]1CO1: 0.0

C11H10N2O2 (±0.7 kcal/mol):

- C#CCOc1cn(C)c(C#CC(C)=O)n1: 111.1
- COc1cncc2c(/C=N/O)cccc12: 60.3
- Nc1cccc2c1N[C@H](C#CC(=O)O)C2: 43.2
- Cc1ccccc1C(=O)Nc1cnoc1: 40.9
- O=Cc1cncc2nccc(CCO)c12: 29.2
- Cc1cnc(CC(=O)c2cccnc2)o1: 24.7
- COC(=O)c1c(N)ccc2ncccc12: 1.9
- CC(=O)c1nc(O)c2c(C)cccc2n1: 0.0